# Bond dissociation enthalpies of CSCNCS(C)(=O)=O, calculated (isolated molecules, 298.15 K, ±0.5 kcal/mol)

| bond | radicals formed | bond dissociation enthalpy (kcal/mol) |
| --- | --- | --- |
| C-S | [CH2]NCSC + C[S](=O)=O | 66.1 |
| C-S | CSCNC[S](=O)=O + methyl radical ([CH3]) | 66.9 |
| C-S | C[S] + [CH2]NCS(C)(=O)=O | 66.9 |
| C-S | methyl radical ([CH3]) + CS(=O)(=O)CNC[S] | 74.1 |
| C-N | [CH2]SC + CS(=O)(=O)C[NH] | 78.2 |
| C-N | CSC[NH] + [CH2]S(C)(=O)=O | 87.2 |
| C-H | CSCN[CH]S(C)(=O)=O + hydrogen atom ([H]) | 89.2 |
| C-H | CS[CH]NCS(C)(=O)=O + hydrogen atom ([H]) | 89.3 |
| C-H | [CH2]SCNCS(C)(=O)=O + hydrogen atom ([H]) | 94.2 |
| N-H | CSC[N]CS(C)(=O)=O + hydrogen atom ([H]) | 98.1 |
| C-H | [CH2]S(=O)(=O)CNCSC + hydrogen atom ([H]) | 104.6 |